Computed conformers (isolated molecules, atoms numbered as in the SMILES, hydrogens last, ±0.4 kJ/mol)

**C#C[C@H]1CC[C@H](C2CC2)C1=O**

| conformer | shape | relative energy (kJ/mol) |
| --- | --- | --- |
| 1 | C5-C6-C7-C8 155° | 0.0 |
| 2 | C5-C6-C7-C8 -159° | 1.3 |
| 3 | C5-C6-C7-C8 -39° | 1.4 |
| 4 | C5-C6-C7-C8 162° | 2.8 |
| 5 | C5-C6-C7-C8 -162° | 3.4 |

**C#C[C@H]1CC[C@H](C=O)C1=O**

| conformer | shape | relative energy (kJ/mol) |
| --- | --- | --- |
| 1 | C5-C6-C7-O8 3° | 0.0 |
| 2 | C5-C6-C7-O8 5° | 1.2 |

**C#C[C@H]1CC[C@@H](C=O)C1=O**

| conformer | shape | relative energy (kJ/mol) |
| --- | --- | --- |
| 1 | C5-C6-C7-O8 -5° | 0.0 |
| 2 | C5-C6-C7-O8 -9° | 1.6 |